Conformers (calculated, isolated molecules, atoms numbered as in the SMILES, hydrogens last, ±0.1 kcal/mol):

O=C(CBr)OCc1cccs1:

conformer,shape,energy above the lowest (kcal/mol)
1,O1-C2-C3-Br4 -100°; O1-C2-O5-C6 6°; C2-O5-C6-C7 81°; O5-C6-C7-C8 -92°,0.00
2,O1-C2-C3-Br4 -105°; O1-C2-O5-C6 -1°; C2-O5-C6-C7 -84°; O5-C6-C7-C8 92°,0.16
3,O1-C2-C3-Br4 13°; O1-C2-O5-C6 4°; C2-O5-C6-C7 82°; O5-C6-C7-C8 -92°,0.60
4,O1-C2-C3-Br4 11°; O1-C2-O5-C6 5°; C2-O5-C6-C7 81°; O5-C6-C7-C8 -96°,0.60
5,O1-C2-C3-Br4 99°; O1-C2-O5-C6 -3°; C2-O5-C6-C7 177°; O5-C6-C7-C8 102°,0.94

O=C(CBr)OCc1ccncc1:

conformer,shape,energy above the lowest (kcal/mol)
1,O1-C2-C3-Br4 101°; O1-C2-O5-C6 -7°; C2-O5-C6-C7 -79°; O5-C6-C7-C8 109°,0.00
2,O1-C2-C3-Br4 -99°; O1-C2-O5-C6 7°; C2-O5-C6-C7 83°; O5-C6-C7-C8 83°,0.02
3,O1-C2-C3-Br4 106°; O1-C2-O5-C6 -1°; C2-O5-C6-C7 86°; O5-C6-C7-C8 81°,0.16
4,O1-C2-C3-Br4 -108°; O1-C2-O5-C6 4°; C2-O5-C6-C7 167°; O5-C6-C7-C8 149°,0.29
5,O1-C2-C3-Br4 -101°; O1-C2-O5-C6 4°; C2-O5-C6-C7 177°; O5-C6-C7-C8 101°,0.74

O=C(CC(F)(F)F)OCBr:

conformer,shape,energy above the lowest (kcal/mol)
1,O1-C2-C3-C4 99°; C2-C3-C4-F5 -175°; O1-C2-O8-C9 1°; C2-O8-C9-Br10 85°,0.00
2,O1-C2-C3-C4 -93°; C2-C3-C4-F5 -62°; O1-C2-O8-C9 4°; C2-O8-C9-Br10 84°,0.29
3,O1-C2-C3-C4 0°; C2-C3-C4-F5 -61°; O1-C2-O8-C9 0°; C2-O8-C9-Br10 179°,1.80
4,O1-C2-C3-C4 86°; C2-C3-C4-F5 -61°; O1-C2-O8-C9 -2°; C2-O8-C9-Br10 179°,2.05
5,O1-C2-C3-C4 67°; C2-C3-C4-F5 174°; O1-C2-O8-C9 0°; C2-O8-C9-Br10 175°,2.14

O=C(CC(F)(F)F)OCC(F)(F)F:

conformer,shape,energy above the lowest (kcal/mol)
1,O1-C2-C3-C4 0°; C2-C3-C4-F5 61°; O1-C2-O8-C9 0°; C2-O8-C9-C10 180°; O8-C9-C10-F11 -180°,0.00
2,O1-C2-C3-C4 7°; C2-C3-C4-F5 179°; O1-C2-O8-C9 4°; C2-O8-C9-C10 103°; O8-C9-C10-F11 -59°,0.12
3,O1-C2-C3-C4 85°; C2-C3-C4-F5 60°; O1-C2-O8-C9 -2°; C2-O8-C9-C10 179°; O8-C9-C10-F11 60°,0.26
4,O1-C2-C3-C4 82°; C2-C3-C4-F5 177°; O1-C2-O8-C9 1°; C2-O8-C9-C10 103°; O8-C9-C10-F11 61°,0.30
5,O1-C2-C3-C4 -97°; C2-C3-C4-F5 177°; O1-C2-O8-C9 5°; C2-O8-C9-C10 101°; O8-C9-C10-F11 -180°,0.52